Dissociation curves, computed (gas phase, molecules kept rigid in the shapes that they have in contact, zero with the same shapes far apart, ±0.1 kcal/mol):

CC[C@@H]([SiH3])C#N and benzene, c1ccccc1, Si···C:

{"distance_angstrom": 3.60, "energy_kcal_per_mol": -2.9}
{"distance_angstrom": 3.80, "energy_kcal_per_mol": -5.0}
{"distance_angstrom": 4.00, "energy_kcal_per_mol": -5.5}
{"distance_angstrom": 4.20, "energy_kcal_per_mol": -5.2}
{"distance_angstrom": 4.40, "energy_kcal_per_mol": -4.6}
{"distance_angstrom": 4.70, "energy_kcal_per_mol": -3.6}
{"distance_angstrom": 5.00, "energy_kcal_per_mol": -2.7}
{"distance_angstrom": 5.50, "energy_kcal_per_mol": -1.7}
{"distance_angstrom": 6.00, "energy_kcal_per_mol": -1.1}
{"distance_angstrom": 7.00, "energy_kcal_per_mol": -0.5}
{"distance_angstrom": 8.00, "energy_kcal_per_mol": -0.2}
{"distance_angstrom": 10.00, "energy_kcal_per_mol": -0.1}

C=C/C=N/Cl and thiophene, c1ccsc1, Cl···C:

{"distance_angstrom": 3.24, "energy_kcal_per_mol": -2.9}
{"distance_angstrom": 3.44, "energy_kcal_per_mol": -4.1}
{"distance_angstrom": 3.64, "energy_kcal_per_mol": -4.4}
{"distance_angstrom": 3.84, "energy_kcal_per_mol": -4.3}
{"distance_angstrom": 4.04, "energy_kcal_per_mol": -3.9}
{"distance_angstrom": 4.34, "energy_kcal_per_mol": -3.1}
{"distance_angstrom": 4.64, "energy_kcal_per_mol": -2.5}
{"distance_angstrom": 5.14, "energy_kcal_per_mol": -1.6}
{"distance_angstrom": 5.64, "energy_kcal_per_mol": -1.1}
{"distance_angstrom": 6.64, "energy_kcal_per_mol": -0.5}
{"distance_angstrom": 7.64, "energy_kcal_per_mol": -0.3}
{"distance_angstrom": 9.64, "energy_kcal_per_mol": -0.1}

N#CC#CCF and ethylene, C=C, C···C:

{"distance_angstrom": 3.08, "energy_kcal_per_mol": -1.0}
{"distance_angstrom": 3.28, "energy_kcal_per_mol": -2.2}
{"distance_angstrom": 3.48, "energy_kcal_per_mol": -2.5}
{"distance_angstrom": 3.68, "energy_kcal_per_mol": -2.3}
{"distance_angstrom": 3.88, "energy_kcal_per_mol": -2.0}
{"distance_angstrom": 4.18, "energy_kcal_per_mol": -1.6}
{"distance_angstrom": 4.48, "energy_kcal_per_mol": -1.2}
{"distance_angstrom": 4.98, "energy_kcal_per_mol": -0.7}
{"distance_angstrom": 5.48, "energy_kcal_per_mol": -0.4}
{"distance_angstrom": 6.48, "energy_kcal_per_mol": -0.2}
{"distance_angstrom": 7.48, "energy_kcal_per_mol": -0.1}
{"distance_angstrom": 9.48, "energy_kcal_per_mol": 0.0}

water, O and sulfur dioxide, O=S=O, O···S:

{"distance_angstrom": 2.41, "energy_kcal_per_mol": -2.3}
{"distance_angstrom": 2.61, "energy_kcal_per_mol": -4.0}
{"distance_angstrom": 2.81, "energy_kcal_per_mol": -4.4}
{"distance_angstrom": 3.01, "energy_kcal_per_mol": -4.2}
{"distance_angstrom": 3.21, "energy_kcal_per_mol": -3.7}
{"distance_angstrom": 3.51, "energy_kcal_per_mol": -2.8}
{"distance_angstrom": 3.81, "energy_kcal_per_mol": -2.1}
{"distance_angstrom": 4.31, "energy_kcal_per_mol": -1.3}
{"distance_angstrom": 4.81, "energy_kcal_per_mol": -0.8}
{"distance_angstrom": 5.81, "energy_kcal_per_mol": -0.4}
{"distance_angstrom": 6.81, "energy_kcal_per_mol": -0.2}
{"distance_angstrom": 8.81, "energy_kcal_per_mol": -0.1}

ClCN1CC1 and trimethylamine, CN(C)C, Cl···C:

{"distance_angstrom": 3.45, "energy_kcal_per_mol": -2.6}
{"distance_angstrom": 3.65, "energy_kcal_per_mol": -4.2}
{"distance_angstrom": 3.85, "energy_kcal_per_mol": -4.6}
{"distance_angstrom": 4.05, "energy_kcal_per_mol": -4.4}
{"distance_angstrom": 4.25, "energy_kcal_per_mol": -3.9}
{"distance_angstrom": 4.55, "energy_kcal_per_mol": -3.0}
{"distance_angstrom": 4.85, "energy_kcal_per_mol": -2.3}
{"distance_angstrom": 5.35, "energy_kcal_per_mol": -1.3}
{"distance_angstrom": 5.85, "energy_kcal_per_mol": -0.8}
{"distance_angstrom": 6.85, "energy_kcal_per_mol": -0.3}
{"distance_angstrom": 7.85, "energy_kcal_per_mol": -0.1}
{"distance_angstrom": 9.85, "energy_kcal_per_mol": 0.0}

C=C[C@@H](C)N=O and trimethylamine, CN(C)C, C···N:

{"distance_angstrom": 3.16, "energy_kcal_per_mol": -2.4}
{"distance_angstrom": 3.36, "energy_kcal_per_mol": -4.1}
{"distance_angstrom": 3.56, "energy_kcal_per_mol": -4.5}
{"distance_angstrom": 3.76, "energy_kcal_per_mol": -4.3}
{"distance_angstrom": 3.96, "energy_kcal_per_mol": -3.8}
{"distance_angstrom": 4.26, "energy_kcal_per_mol": -3.0}
{"distance_angstrom": 4.56, "energy_kcal_per_mol": -2.2}
{"distance_angstrom": 5.06, "energy_kcal_per_mol": -1.4}
{"distance_angstrom": 5.56, "energy_kcal_per_mol": -0.9}
{"distance_angstrom": 6.56, "energy_kcal_per_mol": -0.4}
{"distance_angstrom": 7.56, "energy_kcal_per_mol": -0.2}
{"distance_angstrom": 9.56, "energy_kcal_per_mol": -0.1}